Bonds broken and formed, calculated (isolated molecules, 298.15 K, bond dissociation enthalpies in kJ/mol, from a machine-learned potential, ±1.8 kJ/mol):

CCN=C=O + BrBr → CBr + O=C=NCBr; broken C-C in CCN=C=O 352.1, Br-Br in BrBr 192.5; formed C-Br in CBr 293.5, C-Br in O=C=NCBr 250.6; ΔH 544.6 - 544.1 = 0.5 kJ/mol